# Conformers (computed, isolated molecules, atoms numbered as in the SMILES, hydrogens last, machine-learned potential, ±0.1 kcal/mol)

## CC(=O)N[C@@H](O)Cc1cc[nH]c1

conformer,shape,ΔE (kcal/mol)
1,C1-C2-N4-C5 -175°; C2-N4-C5-O6 59°; N4-C5-O6-H18 -62°; N4-C5-C7-C8 -52°; C5-C7-C8-C9 110°; hydrogen bond O6-H···O3 2.17 Å,0.00
2,C1-C2-N4-C5 -171°; C2-N4-C5-O6 57°; N4-C5-O6-H18 -61°; N4-C5-C7-C8 -51°; C5-C7-C8-C9 -65°; hydrogen bond O6-H···O3 2.17 Å,0.21
3,C1-C2-N4-C5 174°; C2-N4-C5-O6 59°; N4-C5-O6-H18 -59°; N4-C5-C7-C8 54°; C5-C7-C8-C9 65°; hydrogen bond O6-H···O3 2.05 Å,0.39
4,C1-C2-N4-C5 -174°; C2-N4-C5-O6 -55°; N4-C5-O6-H18 56°; N4-C5-C7-C8 59°; C5-C7-C8-C9 72°; hydrogen bond O6-H···O3 2.03 Å,2.31
5,C1-C2-N4-C5 -176°; C2-N4-C5-O6 161°; N4-C5-O6-H18 89°; N4-C5-C7-C8 -67°; C5-C7-C8-C9 81°,2.95

## CC(=O)CN[C@@]1(C(C)(C)CCC[C@@H]2CCCCCO2)CCCNC1

conformer,shape,ΔE (kcal/mol)
1,C1-C2-C4-N5 21°; C2-C4-N5-C6 136°; C4-N5-C6-C7 -89°; N5-C6-C7-C8 -70°; C6-C7-C10-C11 61°; N5 on C6 axial; C7 on C6 equatorial; hydrogen bond N5-H···N23 2.17 Å,0.00
2,C1-C2-C4-N5 -12°; C2-C4-N5-C6 170°; C4-N5-C6-C7 -94°; N5-C6-C7-C8 174°; C6-C7-C10-C11 -87°; N5 on C6 axial; C7 on C6 equatorial; hydrogen bond N5-H···N23 2.22 Å,1.26
3,C1-C2-C4-N5 165°; C2-C4-N5-C6 139°; C4-N5-C6-C7 79°; N5-C6-C7-C8 43°; C6-C7-C10-C11 158°; N5 on C6 axial; C7 on C6 equatorial; hydrogen bond N5-H···O3 2.12 Å,2.42
4,C1-C2-C4-N5 167°; C2-C4-N5-C6 131°; C4-N5-C6-C7 90°; N5-C6-C7-C8 68°; C6-C7-C10-C11 -56°; N5 on C6 axial; C7 on C6 equatorial; hydrogen bond N5-H···O3 2.13 Å,3.63
5,C1-C2-C4-N5 176°; C2-C4-N5-C6 89°; C4-N5-C6-C7 -163°; N5-C6-C7-C8 -64°; C6-C7-C10-C11 165°; N5 on C6 axial; C7 on C6 equatorial,6.30